Conformers (computed, isolated molecules, atoms numbered as in the SMILES, hydrogens last, machine-learned potential, ±0.1 kcal/mol)

**C#C[C@@H]1C[C@@H](C=O)CO1**

{"conformer": "1", "shape": "C4-C5-C6-O7 -7°", "delta_e_kcal_per_mol": 0.00}
{"conformer": "2", "shape": "C4-C5-C6-O7 -121°", "delta_e_kcal_per_mol": 0.05}
{"conformer": "3", "shape": "C4-C5-C6-O7 127°", "delta_e_kcal_per_mol": 0.56}
{"conformer": "4", "shape": "C4-C5-C6-O7 106°", "delta_e_kcal_per_mol": 1.39}

**C#C[C@@H]1C[C@@H](CO)CO1**

{"conformer": "1", "shape": "C4-C5-C6-O7 49°; C5-C6-O7-H17 43°; hydrogen bond O7-H···O9 2.09 Å", "delta_e_kcal_per_mol": 0.00}
{"conformer": "2", "shape": "C4-C5-C6-O7 -177°; C5-C6-O7-H17 -176°", "delta_e_kcal_per_mol": 0.73}
{"conformer": "3", "shape": "C4-C5-C6-O7 -178°; C5-C6-O7-H17 -175°", "delta_e_kcal_per_mol": 0.75}
{"conformer": "4", "shape": "C4-C5-C6-O7 -61°; C5-C6-O7-H17 179°", "delta_e_kcal_per_mol": 1.08}